# Proton affinities, computed (isolated molecules, 298.15 K, ±0.4 kcal/mol)

## NC1CS1

ion formed	atom	proton affinity (kcal/mol)
[NH3+]C1CS1	N	207.1

## NCC1CS1

ion formed	atom	proton affinity (kcal/mol)
[NH3+]CC1CS1	N	217.7
NCC1C[SH+]1	S	199.0

## O=C(O)C1CS1

ion formed	atom	proton affinity (kcal/mol)
OC(=[OH+])C1CS1	O	192.9
O=C(O)C1C[SH+]1	S	191.0
O=C([OH2+])C1CS1	O	172.6

## O=C(O)CC1CS1

ion formed	atom	proton affinity (kcal/mol)
O=C(O)CC1C[SH+]1	S	201.0
OC(=[OH+])CC1CS1	O	200.7